Tautomeric equilibria, calculated (gas phase, 298.15 K, ±0.5 kcal/mol)

{"tautomer_a": "C=C(O)C1N=CC(N(C)C)=N1", "tautomer_b": "CC(=O)c1nc(N(C)C)c[nH]1", "delta_h_a_to_b_kcal_per_mol": -26.6, "delta_g_a_to_b_kcal_per_mol": -27.1}
{"tautomer_a": "CC(O)=C1N=CC(N(C)C)=N1", "tautomer_b": "CC(=O)c1nc(N(C)C)c[nH]1", "delta_h_a_to_b_kcal_per_mol": -9.7, "delta_g_a_to_b_kcal_per_mol": -10.1}
{"tautomer_a": "C=C(O)c1nc(N(C)C)c[nH]1", "tautomer_b": "CC(=O)c1nc(N(C)C)c[nH]1", "delta_h_a_to_b_kcal_per_mol": -12.3, "delta_g_a_to_b_kcal_per_mol": -13.2}
{"tautomer_a": "C=C(O)c1ncc(N(C)C)[nH]1", "tautomer_b": "CC(=O)c1nc(N(C)C)c[nH]1", "delta_h_a_to_b_kcal_per_mol": -14.6, "delta_g_a_to_b_kcal_per_mol": -15.5}
{"tautomer_a": "C=C(O)c1ncc(O)[nH]1", "tautomer_b": "CC(=O)c1nc(O)c[nH]1", "delta_h_a_to_b_kcal_per_mol": -16.6, "delta_g_a_to_b_kcal_per_mol": -17.2}
{"tautomer_a": "C=C(O)C1N=CC(O)=N1", "tautomer_b": "CC(=O)c1nc(O)c[nH]1", "delta_h_a_to_b_kcal_per_mol": -27.4, "delta_g_a_to_b_kcal_per_mol": -28.4}
{"tautomer_a": "C=C(O)C1=NCC(=O)N1", "tautomer_b": "CC(=O)c1nc(O)c[nH]1", "delta_h_a_to_b_kcal_per_mol": -7.0, "delta_g_a_to_b_kcal_per_mol": -7.8}
{"tautomer_a": "CC(=O)C1=NCC(O)=N1", "tautomer_b": "CC(=O)c1nc(O)c[nH]1", "delta_h_a_to_b_kcal_per_mol": -13.9, "delta_g_a_to_b_kcal_per_mol": -14.0}
{"tautomer_a": "C=C(O)C1=NC([N+](=O)[O-])C=N1", "tautomer_b": "CC(=O)c1nc([N+](=O)[O-])c[nH]1", "delta_h_a_to_b_kcal_per_mol": -31.3, "delta_g_a_to_b_kcal_per_mol": -31.9}
{"tautomer_a": "CC(=O)C1=NC(=[N+]([O-])O)C=N1", "tautomer_b": "CC(=O)c1nc([N+](=O)[O-])c[nH]1", "delta_h_a_to_b_kcal_per_mol": -23.4, "delta_g_a_to_b_kcal_per_mol": -23.9}
{"tautomer_a": "CC(=O)c1ncc([N+](=O)[O-])[nH]1", "tautomer_b": "CC(=O)c1nc([N+](=O)[O-])c[nH]1", "delta_h_a_to_b_kcal_per_mol": -1.3, "delta_g_a_to_b_kcal_per_mol": -1.4}
{"tautomer_a": "CC(O)=C1N=CC([N+](=O)[O-])=N1", "tautomer_b": "CC(=O)c1nc([N+](=O)[O-])c[nH]1", "delta_h_a_to_b_kcal_per_mol": -15.7, "delta_g_a_to_b_kcal_per_mol": -16.2}
{"tautomer_a": "CC(O)=C1N=CC=N1", "tautomer_b": "CC(=O)c1ncc[nH]1", "delta_h_a_to_b_kcal_per_mol": -15.6, "delta_g_a_to_b_kcal_per_mol": -16.4}
{"tautomer_a": "C=C(O)C1N=CC=N1", "tautomer_b": "CC(=O)c1ncc[nH]1", "delta_h_a_to_b_kcal_per_mol": -35.0, "delta_g_a_to_b_kcal_per_mol": -35.9}
{"tautomer_a": "CC(=O)C1N=CC=N1", "tautomer_b": "CC(=O)c1ncc[nH]1", "delta_h_a_to_b_kcal_per_mol": -25.3, "delta_g_a_to_b_kcal_per_mol": -25.1}
{"tautomer_a": "C=C(O)c1ncc[nH]1", "tautomer_b": "CC(=O)c1ncc[nH]1", "delta_h_a_to_b_kcal_per_mol": -11.9, "delta_g_a_to_b_kcal_per_mol": -12.8}
{"tautomer_a": "CC(C)(C)c1cnc(Br)[nH]1", "tautomer_b": "CC(C)(C)c1c[nH]c(Br)n1", "delta_h_a_to_b_kcal_per_mol": -1.2, "delta_g_a_to_b_kcal_per_mol": -1.2}
{"tautomer_a": "CC(C)(C)c1cnc(C#N)[nH]1", "tautomer_b": "CC(C)(C)c1c[nH]c(C#N)n1", "delta_h_a_to_b_kcal_per_mol": -0.9, "delta_g_a_to_b_kcal_per_mol": -0.9}